**Bonds broken and formed, calculated (isolated molecules, 298.15 K, bond dissociation enthalpies in kJ/mol, ±3 kJ/mol)**

C(=Nc1ccccc1)N1CCCCC1 + OO → ON=CN1CCCCC1 + Oc1ccccc1: ΔH -107.6 kJ/mol
  broken: N-C in C(=Nc1ccccc1)N1CCCCC1 408.4, O-O in OO 209.5
  formed: N-O in ON=CN1CCCCC1 259.6, C-O in Oc1ccccc1 465.9